Conformers (calculated, gas phase, atoms numbered as in the SMILES, hydrogens last, machine-learned potential, ±0.4 kJ/mol)

**CO[C@@]1(F)CCC[C@@H]2[C@@H](C(=O)[C@@H]3CCCCCN3)CCCC[C@H]21**

| conformer | shape | relative energy (kJ/mol) |
| --- | --- | --- |
| 1 | C1-O2-C3-F4 -65°; C8-C9-C10-O11 47°; C9-C10-C12-C13 -51°; O2 on C3 axial; F4 on C3 equatorial; C9 on C8 equatorial; C22 on C23 equatorial | 0.00 |
| 2 | C1-O2-C3-F4 -65°; C8-C9-C10-O11 54°; C9-C10-C12-C13 -162°; O2 on C3 axial; F4 on C3 equatorial; C9 on C8 equatorial; C22 on C23 equatorial | 2.95 |
| 3 | C1-O2-C3-F4 -64°; C8-C9-C10-O11 63°; C9-C10-C12-C13 -60°; O2 on C3 axial; F4 on C3 equatorial; C9 on C8 equatorial; C22 on C23 equatorial | 5.03 |
| 4 | C1-O2-C3-F4 -65°; C8-C9-C10-O11 54°; C9-C10-C12-C13 78°; O2 on C3 axial; F4 on C3 equatorial; C9 on C8 equatorial; C22 on C23 equatorial | 11.12 |

**O=C[C@@H]1CN[C@@H]2CCCC[C@@H]2C1**

| conformer | shape | relative energy (kJ/mol) |
| --- | --- | --- |
| 1 | O1-C2-C3-C4 0°; C2 on C3 equatorial; C7 on C6 axial; C10 on C11 equatorial; N5 on C6 equatorial; C12 on C11 axial | 0.00 |
| 2 | O1-C2-C3-C4 -127° | 18.41 |
| 3 | O1-C2-C3-C4 -1° | 21.08 |

**O=C[C@@H]1CN[C@@H]2CCCC[C@H]2C1**

| conformer | shape | relative energy (kJ/mol) |
| --- | --- | --- |
| 1 | O1-C2-C3-C4 127°; C2 on C3 axial; C7 on C6 equatorial; C10 on C11 equatorial; N5 on C6 equatorial; C12 on C11 equatorial | 0.00 |
| 2 | O1-C2-C3-C4 142° | 21.19 |
| 3 | O1-C2-C3-C4 123° | 25.68 |